Geometry and vibrations of COP(=O)(CC(F)(F)F)OC, C4H8F3O3P, calculated (gas phase, Å, at the energy minimum):

19
COP(=O)(CC(F)(F)F)OC C4H8F3O3P
C -1.62 1.46 -1.92
O -1.40 1.12 -0.54
P -0.41 -0.07 -0.22
O -0.66 -1.34 -0.88
C -0.59 -0.06 1.57
C 0.18 -1.13 2.29
F 0.11 -0.94 3.62
F 1.48 -1.12 1.96
F -0.29 -2.35 2.04
O 1.00 0.57 -0.53
C 2.09 -0.24 -1.01
H -0.72 1.92 -2.33
H -2.44 2.16 -1.94
H -1.88 0.57 -2.49
H -1.65 -0.19 1.81
H -0.27 0.91 1.95
H 2.74 -0.49 -0.17
H 2.63 0.35 -1.74
H 1.71 -1.15 -1.46

Vibrational wavenumbers, cm⁻¹: 26, 64, 74, 93, 107, 114, 122, 181, 229, 242, 276, 306, 362, 408, 480, 514, 542, 577, 666, 757, 814, 841, 874, 888, 1086, 1093, 1106, 1162, 1190, 1193, 1216, 1220, 1272, 1306, 1319, 1354, 1452, 1482, 1486, 1510, 1513, 1518, 1521, 3058, 3066, 3089, 3142, 3152, 3160, 3166, 3175
Zero-point energy: 3.693 eV
Entropy at 298.15 K (vibrations below 60 cm^-1 counted as 60): 475.2 J/(mol K)
Rotational constants (GHz): 1.632, 0.653, 0.575